## Car of single atoms of C and O, C13O13, calculated

Start (Å):
O -5.19 -0.13 0.01
C -3.72 -0.07 -0.01
O -2.07 0.01 0.02
C -0.63 -0.03 -0.11
O 0.98 -0.02 0.02
C 2.50 0.04 -0.02
O 4.02 0.01 -0.17
C 5.21 0.34 0.02
O 5.07 1.88 -0.06
C 3.96 2.08 0.03
O 2.44 2.30 -0.03
C 1.82 3.54 0.00
O 0.62 4.19 -0.06
C -0.94 4.22 0.02
O -2.18 3.88 0.01
C -2.90 2.43 0.01
O -4.29 1.98 -0.04
C -5.21 1.52 -0.06
O -1.67 -1.48 -0.07
C -4.50 -1.66 0.04
O -3.89 -2.81 0.02
C -2.39 -2.86 0.07
O 4.59 -1.55 -0.02
C 1.62 -1.47 0.03
O 2.35 -2.85 -0.06
C 3.81 -2.86 0.17

Relaxed: C2O, 3 CO2, 6 CO (carbon monoxide) and C2
Energy released: 63.3 eV, ±2%

Relaxed positions (Å):
O (-7.43, 0.13, 0.07); C (-4.29, -0.97, -0.59); O (-1.26, -0.30, 0.88); C (-0.93, 0.67, 0.35); O (-0.59, 1.64, -0.18); C (3.28, 0.08, -0.62); O (6.49, -1.11, -0.46); C (7.38, -0.41, -0.36); O (5.63, 2.48, -0.26); C (5.09, 3.34, 0.24); O (2.17, 2.88, -0.94); C (1.48, 3.67, -0.47); O (0.79, 4.48, 0.01); C (-2.00, 6.12, 0.56); O (-2.48, 5.10, 0.45); C (-3.75, 2.09, 0.72); O (-4.78, 2.46, 0.45); C (-7.95, 1.14, 0.01); O (-0.94, -3.60, 0.37); C (-4.97, -1.95, 0.06); O (-5.56, -2.79, 0.61); C (-2.05, -3.39, 0.43); O (5.67, -4.26, -0.35); C (2.01, -0.23, -0.57); O (3.73, -2.98, -0.32); C (4.70, -3.62, -0.33)

Heated to 2200 K, 1.5 ps at each temperature: C3, 3 CO2 (carbon dioxide) and 7 CO (carbon monoxide)

---

## Fish of single atoms of C, C15

Start (Å):
C 3.51 0.07 -0.02
C 2.40 0.50 -0.04
C 1.23 1.11 0.02
C 0.19 1.64 -0.00
C -0.66 0.99 0.04
C -1.73 0.28 -0.05
C -2.61 -0.61 -0.02
C -3.49 -1.22 -0.04
C -3.55 -0.07 0.05
C -3.49 1.25 0.03
C -2.60 0.53 -0.11
C -0.62 -1.00 -0.08
C 0.26 -1.67 -0.08
C 1.28 -1.12 -0.03
C 2.40 -0.58 -0.10

Relaxed: C15
Energy released: 5827 kJ/mol, ±2%

---

## Fish of single atoms of C, H and S, C3H8S4

Start (Å):
H (3.54, -0.05, 0.02); C (2.56, 0.61, 0.05); S (1.33, 1.20, 0.13); C (0.18, 1.76, -0.04); H (-0.85, 1.16, 0.04); C (-1.73, 0.39, -0.02); H (-2.80, -0.60, -0.08); H (-3.72, -1.31, -0.00); S (-3.52, 0.07, 0.01); S (-3.58, 1.38, 0.03); H (-2.69, 0.50, -0.05); H (-0.69, -1.08, -0.07); H (0.21, -1.77, 0.01); H (1.30, -1.09, 0.02); S (2.58, -0.63, -0.12)

Relaxed: CH2S, CH2, H2S, CS, H2 and S
Energy released: 5939 kJ/mol, ±2%

Relaxed positions (Å):
H 5.73 0.39 0.20
C 4.64 0.58 0.19
S 2.22 2.18 0.49
C 1.21 1.09 0.16
H -1.34 0.39 -0.01
C -2.41 0.47 0.05
H -4.61 -0.76 0.09
H -6.32 -0.85 -0.81
S -5.90 -0.79 0.46
S -5.93 2.36 0.05
H -3.11 1.28 0.16
H 0.59 -1.89 -0.32
H 0.79 -2.60 -0.41
H 2.63 -0.46 -0.18
S 3.94 -0.84 -0.21

Heated to 2200 K, 1.5 ps at each temperature: 2 CH2S, H2S, CS and H2

---

## Heart of single atoms of C, C20

Start (Å):
C (0.05, 1.57, 0.00); C (0.67, 2.80, 0.00); C (2.00, 3.53, -0.10); C (3.48, 3.51, 0.07); C (4.54, 2.68, 0.04); C (4.92, 1.05, -0.03); C (4.53, -0.16, 0.01); C (3.50, -1.50, 0.03); C (2.52, -2.39, 0.04); C (1.31, -3.41, -0.12); C (0.28, -4.56, 0.10); C (-1.33, -3.48, 0.01); C (-2.43, -2.40, 0.05); C (-3.53, -1.41, 0.10); C (-4.53, -0.21, 0.02); C (-4.89, 1.16, 0.03); C (-4.56, 2.65, -0.03); C (-3.49, 3.59, 0.06); C (-2.05, 3.56, 0.03); C (-0.68, 2.95, -0.10)

Relaxed: C20
Energy released: 25.7 eV, ±2%

---

## House of single atoms of H, H16

Start (Å):
H (-1.97, -0.03, 0.01); H (-0.95, -0.05, -0.06); H (-0.17, 0.02, 0.03); H (0.75, 0.03, 0.07); H (1.77, 0.01, -0.03); H (2.05, 0.73, -0.01); H (1.87, 1.64, 0.10); H (1.91, 2.58, -0.00); H (1.21, 3.19, 0.05); H (0.84, 3.87, 0.02); H (0.04, 4.51, -0.02); H (-0.55, 3.92, 0.11); H (-1.22, 3.37, -0.02); H (-1.85, 2.64, -0.00); H (-2.02, 1.90, 0.13); H (-1.99, 0.94, 0.03)

Relaxed: 8 H2
Energy released: 1218 kJ/mol, ±2%

Relaxed positions (Å):
H (-3.10, -2.15, -0.15); H (-2.36, -2.09, -0.18); H (0.50, -2.07, 0.01); H (1.24, -2.12, 0.00); H (4.11, -1.60, -0.06); H (4.34, -0.90, -0.04); H (4.79, 2.20, 0.10); H (4.26, 2.72, 0.13); H (2.90, 5.30, 0.10); H (2.56, 5.96, 0.06); H (-0.89, 7.15, 0.05); H (-1.53, 6.77, 0.06); H (-3.55, 4.55, -0.12); H (-3.99, 3.96, -0.09); H (-4.78, 1.17, 0.31); H (-4.78, 0.43, 0.23)

---

## Stick-man of single atoms of Cl and Na, Na10Cl10

Start (Å):
Cl 2.56 0.08 0.03
Na 1.21 2.06 -0.09
Cl -1.22 2.11 -0.01
Na -2.46 0.08 0.05
Cl -1.24 -2.10 -0.03
Na 1.19 -2.19 0.08
Cl 0.03 -4.95 -0.13
Na -0.07 -7.42 -0.05
Cl 0.02 -9.98 -0.00
Na -5.79 -1.83 -0.01
Cl -3.80 -2.87 0.08
Na -1.80 -3.94 0.02
Cl 3.90 -2.31 0.01
Na 5.82 -1.02 0.01
Cl -4.11 -16.46 0.01
Na -2.88 -14.52 -0.06
Cl -1.72 -12.67 -0.02
Na 1.74 -12.67 0.11
Cl 2.91 -14.63 -0.03
Na 4.13 -16.52 0.00

Relaxed: Na10Cl10
Energy released: 1231 kJ/mol, ±2%

Relaxed positions (Å):
Cl 3.63 -1.94 0.44
Na 1.28 -0.83 -0.11
Cl -0.93 -0.01 0.80
Na -1.98 -2.22 0.11
Cl 0.29 -3.12 -1.16
Na 2.19 -4.20 0.35
Cl 0.73 -6.25 1.13
Na 2.63 -7.79 0.08
Cl 1.21 -9.94 -0.04
Na -3.72 -7.04 0.34
Cl -3.22 -4.52 0.09
Na -0.94 -5.44 -0.88
Cl 4.24 -5.79 -0.48
Na 5.39 -3.53 -0.42
Cl -2.50 -12.15 -1.25
Na -0.77 -10.35 -1.73
Cl -1.81 -7.91 -1.32
Na -0.67 -8.50 1.15
Cl -3.16 -8.99 2.03
Na -3.48 -11.23 0.84